## Conformers of N#CCCC(=O)C(=O)CCCl, calculated (isolated molecules, atoms numbered as in the SMILES, hydrogens last, from a machine-learned potential, ±0.1 kcal/mol)

| conformer | shape | energy above the lowest (kcal/mol) |
| --- | --- | --- |
| 1 | C2-C3-C4-C5 -180°; C3-C4-C5-O6 -1°; C4-C5-C7-O8 26°; C5-C7-C9-C10 48°; C7-C9-C10-Cl11 49° | 0.00 |
| 2 | C2-C3-C4-C5 -180°; C3-C4-C5-O6 0°; C4-C5-C7-O8 4°; C5-C7-C9-C10 162°; C7-C9-C10-Cl11 -71° | 0.03 |
| 3 | C2-C3-C4-C5 -179°; C3-C4-C5-O6 0°; C4-C5-C7-O8 0°; C5-C7-C9-C10 -180°; C7-C9-C10-Cl11 180° | 0.03 |
| 4 | C2-C3-C4-C5 70°; C3-C4-C5-O6 10°; C4-C5-C7-O8 3°; C5-C7-C9-C10 161°; C7-C9-C10-Cl11 -71° | 0.17 |
| 5 | C2-C3-C4-C5 -70°; C3-C4-C5-O6 -11°; C4-C5-C7-O8 4°; C5-C7-C9-C10 180°; C7-C9-C10-Cl11 180° | 0.32 |